A distorted molecule, computed positions (Å) and forces (eV/Å, ±0.009). Atoms in the order of the SMILES, hydrogens last

**C[C@H](C=O)C(N)=O**

Energy above the relaxed shape: 3.183 eV

atom x y z Fx Fy Fz
C1 -0.847 1.376 -0.390 -4.918 9.722 -1.617
C2 -0.005 0.373 -0.524 5.556 -6.406 3.218
C3 -0.509 -0.896 -1.123 -6.846 5.930 0.957
O4 -0.015 -1.885 -1.336 4.570 -6.643 -1.375
C5 0.576 0.072 1.006 3.718 -8.966 -10.968
N6 1.474 -1.110 1.001 -0.081 0.227 4.481
O7 0.261 0.581 1.926 -2.964 5.656 9.015
H8 -1.250 1.652 -1.459 0.327 -0.142 1.950
H9 -1.689 1.197 0.240 -0.633 -0.110 0.424
H10 -0.334 2.411 0.017 -1.238 -2.655 -0.966
H11 0.861 0.623 -1.009 2.313 0.572 -1.533
H12 -1.673 -0.837 -1.355 1.308 0.396 0.275
H13 1.612 -1.494 2.074 -0.420 1.437 -3.787
H14 1.619 -1.859 0.322 -0.689 0.981 -0.075